Conformers, calculated (gas phase, atoms numbered as in the SMILES, hydrogens last, ±0.4 kJ/mol)

CO/N=C\C=C/C(C)(C)C

conformer,shape,ΔE (kJ/mol)
1,C1-O2-N3-C4 -180°; N3-C4-C5-C6 -180°; C5-C6-C7-C8 -180°,0.0
2,C1-O2-N3-C4 180°; N3-C4-C5-C6 180°; C5-C6-C7-C8 122°,0.8

CO/N=C\C=C\C(C)(C)C

conformer,shape,ΔE (kJ/mol)
1,C1-O2-N3-C4 -180°; N3-C4-C5-C6 -180°; C5-C6-C7-C8 0°,0.0
2,C1-O2-N3-C4 179°; N3-C4-C5-C6 1°; C5-C6-C7-C8 0°,12.2

C#Cc1cccc(C(=O)c2ncccc2C(C)(C)C)c1

conformer,shape,ΔE (kJ/mol)
1,C6-C7-C8-O9 -5°; C7-C8-C10-N11 -67°; C14-C15-C16-C17 16°,0.0
2,C6-C7-C8-O9 -174°; C7-C8-C10-N11 67°; C14-C15-C16-C17 103°,1.0
3,C6-C7-C8-O9 -171°; C7-C8-C10-N11 67°; C14-C15-C16-C17 -16°,1.0

O=C(Cc1ccc(F)cc1)C[C@@H](O)c1cccs1

conformer,shape,ΔE (kJ/mol)
1,O1-C2-C3-C4 -103°; C2-C3-C4-C5 63°; O1-C2-C11-C12 35°; C2-C11-C12-O13 -61°; C11-C12-O13-H28 48°; hydrogen bond O13-H···O1 1.94 Å,0.0
2,O1-C2-C3-C4 105°; C2-C3-C4-C5 117°; O1-C2-C11-C12 -35°; C2-C11-C12-O13 171°; C11-C12-O13-H28 172°,2.4
3,O1-C2-C3-C4 101°; C2-C3-C4-C5 -66°; O1-C2-C11-C12 -16°; C2-C11-C12-O13 63°; C11-C12-O13-H28 -58°; hydrogen bond O13-H···O1 2.03 Å,6.5
4,O1-C2-C3-C4 105°; C2-C3-C4-C5 111°; O1-C2-C11-C12 -36°; C2-C11-C12-O13 172°; C11-C12-O13-H28 172°,6.7
5,O1-C2-C3-C4 129°; C2-C3-C4-C5 -68°; O1-C2-C11-C12 65°; C2-C11-C12-O13 -64°; C11-C12-O13-H28 35°; hydrogen bond O13-H···O1 1.98 Å,6.8

Cc1ccc(CC(=O)O/N=C\O)cc1

conformer,shape,ΔE (kJ/mol)
1,C4-C5-C6-C7 114°; C5-C6-C7-O8 96°; C6-C7-O9-N10 -5°; C7-O9-N10-C11 176°; N10-C11-O12-H23 0°,0.0
2,C4-C5-C6-C7 -81°; C5-C6-C7-O8 125°; C6-C7-O9-N10 -179°; C7-O9-N10-C11 -147°; N10-C11-O12-H23 1°,0.4
3,C4-C5-C6-C7 83°; C5-C6-C7-O8 -131°; C6-C7-O9-N10 178°; C7-O9-N10-C11 151°; N10-C11-O12-H23 -2°,0.5
4,C4-C5-C6-C7 84°; C5-C6-C7-O8 -125°; C6-C7-O9-N10 179°; C7-O9-N10-C11 148°; N10-C11-O12-H23 -2°,0.5
5,C4-C5-C6-C7 -94°; C5-C6-C7-O8 -1°; C6-C7-O9-N10 0°; C7-O9-N10-C11 -180°; N10-C11-O12-H23 0°,2.0

C#CC[C@H]1C=C[C@@H](CN)C=C1

conformer,shape,ΔE (kJ/mol)
1,C2-C3-C4-C5 -63°; C6-C7-C8-N9 62°; C7-C8-N9-H21 57°,0.0
2,C2-C3-C4-C5 61°; C6-C7-C8-N9 62°; C7-C8-N9-H21 58°,1.1
3,C2-C3-C4-C5 59°; C6-C7-C8-N9 60°; C7-C8-N9-H21 -66°,5.4
4,C2-C3-C4-C5 62°; C6-C7-C8-N9 -62°; C7-C8-N9-H21 -56°,7.1
5,C2-C3-C4-C5 174°; C6-C7-C8-N9 -62°; C7-C8-N9-H21 62°,7.2